Calculated electron affinities of radicals (gas phase, 298.15 K, ±0.03 eV):

| radical | anion | electron affinity (eV) |
| --- | --- | --- |
| [CH2]C(=O)OC(N)C(=O)NCC(C)(C)C | [CH2-]C(=O)OC(N)C(=O)NCC(C)(C)C | 2.463 |
| CC(=O)O[C](N)C(=O)NCC(C)(C)C | CC(=O)O[C-](N)C(=O)NCC(C)(C)C | 1.202 |
| CC(=O)OC(N)C(=O)[N]CC(C)(C)C | CC(=O)OC(N)C(=O)[N-]CC(C)(C)C | 3.128 |